**Enthalpies of homolysis, calculated (gas phase, 298.15 K, from a machine-learned potential, ±2 kJ/mol)**

CCC#CCC(=O)OC:

bond,radicals formed,enthalpy of homolysis (kJ/mol)
C-C,[CH3] + [CH2]C#CCC(=O)OC,330
C-C,[CH2]C#CCC + CO[C]=O,334
C-H,CCC#C[CH]C(=O)OC + [H],353
C-O,CCC#CCC([O])=O + [CH3],365
C-H,C[CH]C#CCC(=O)OC + [H],370
C-H,[CH2]OC(=O)CC#CCC + [H],416
C-O,CCC#CC[C]=O + C[O],418
C-H,[CH2]CC#CCC(=O)OC + [H],428
C-C,[C]#CCC + [CH2]C(=O)OC,495
C-C,[CH2]C + [C]#CCC(=O)OC,522

CP(C)C=C(C1CC1)C(F)(F)F:

bond,radicals formed,enthalpy of homolysis (kJ/mol)
C-P,[CH3] + C[P]C=C(C1CC1)C(F)(F)F,292
C-P,C[P]C + [CH]=C(C1CC1)C(F)(F)F,357
C-H,CP(C)C=C([C]1CC1)C(F)(F)F + [H],393
C-H,[CH2]P(C)C=C(C1CC1)C(F)(F)F + [H],411
C-H,CP(C)[C]=C(C1CC1)C(F)(F)F + [H],428
C-C,CP(C)C=[C]C1CC1 + F[C](F)F,431
C-H,CP(C)C=C(C1[CH]C1)C(F)(F)F + [H],461
C-C,CP(C)C=[C]C(F)(F)F + [CH]1CC1,467
C-F,CP(C)C=C([C](F)F)C1CC1 + [F],489

CC(C)(O)CCO:

bond,radicals formed,enthalpy of homolysis (kJ/mol)
C-C,[CH3] + C[C](O)CCO,353
C-C,C[C](C)O + [CH2]CO,364
C-C,[CH2]C(C)(C)O + [CH2]O,370
C-H,CC(C)(O)C[CH]O + [H],389
C-O,[CH2]CC(C)(C)O + [OH],398
C-O,C[C](C)CCO + [OH],409
C-H,CC(C)(O)[CH]CO + [H],422
C-H,[CH2]C(C)(O)CCO + [H],429
O-H,CC(C)(O)CC[O] + [H],442
O-H,CC(C)([O])CCO + [H],447

O=Cc1ccc(C2CC2)cc1C1CC1:

bond,radicals formed,enthalpy of homolysis (kJ/mol)
C-H,O=[C]c1ccc(C2CC2)cc1C1CC1 + [H],376
C-H,O=Cc1ccc([C]2CC2)cc1C1CC1 + [H],404
C-H,O=Cc1ccc(C2CC2)cc1[C]1CC1 + [H],404
C-C,[CH]=O + [c]1ccc(C2CC2)cc1C1CC1,409
C-H,O=Cc1ccc(C2[CH]C2)cc1C1CC1 + [H],453
C-H,O=Cc1ccc(C2CC2)cc1C1[CH]C1 + [H],454
C-C,O=Cc1[c]cc(C2CC2)cc1 + [CH]1CC1,465
C-H,O=Cc1ccc(C2CC2)[c]c1C1CC1 + [H],468
C-H,O=Cc1c[c]c(C2CC2)cc1C1CC1 + [H],470
C-H,O=Cc1[c]cc(C2CC2)cc1C1CC1 + [H],473
C-C,O=Cc1cc[c]cc1C1CC1 + [CH]1CC1,474